# Computed bond lengths and angles of CC(=O)NC(C)(C)CC(C)(C)C (gas phase, atoms numbered as in the SMILES, hydrogens last)

bond,length (Å)
C1-C2,1.512
C2=O3,1.221
C2-N4,1.355
N4-C5,1.470
C5-C6,1.524
C5-C7,1.531
C5-C8,1.541
C8-C9,1.543
C9-C10,1.528
C9-C11,1.531
C9-C12,1.532

angle,value (degrees)
C1-C2-O3,121.2
C1-C2-N4,115.2
O3-C2-N4,123.6
C2-N4-C5,126.1
N4-C5-C6,105.8
N4-C5-C7,108.9
N4-C5-C8,112.1
C6-C5-C7,108.5
C6-C5-C8,113.9
C7-C5-C8,107.5
C5-C8-C9,123.0
C8-C9-C10,113.3
C8-C9-C11,112.6
C8-C9-C12,105.8